## Electron affinities of radicals (computed, isolated molecules, 298.15 K, ±0.4 kcal/mol)

| radical | anion | electron affinity (kcal/mol) |
| --- | --- | --- |
| NC(O)n1nnc([O])n1 | NC(O)n1nnc([O-])n1 | 73.5 |
| [NH]CCOC(=O)O | [NH-]CCOC(=O)O | 26.0 |
| NCCOC([O])=O | NCCOC(=O)[O-] | 87.5 |
| CC1COC([O])C1 | CC1COC([O-])C1 | 52.8 |